**Calculated geometry (gas phase, Å, at the energy minimum)**

18
C7H5F3N2O
H -2.940 -0.290 -1.104
N 0.725 -0.937 -2.270
F 2.932 1.437 0.625
C 1.486 -0.199 -0.237
F 3.805 -0.467 0.132
H -2.254 0.834 1.661
C -0.509 -0.696 -1.843
C 2.717 0.116 0.579
O -0.032 0.550 1.499
C -0.866 -0.190 -0.588
N 1.733 -0.676 -1.449
C 0.203 0.064 0.267
C -2.837 0.510 0.816
H -3.911 0.597 0.877
H 0.775 0.539 2.024
H -1.288 -0.926 -2.559
C -2.284 0.010 -0.296
F 2.543 -0.277 1.868
SMILES: C=Cc1cnnc(C(F)(F)F)c1O

21
C6H13PSi
C 0.280 -1.752 -1.379
H 0.723 0.782 1.901
P -0.872 -0.831 1.011
C 0.526 -0.274 2.071
C -0.316 1.805 -0.646
H 1.434 -0.842 1.870
Si 0.003 3.446 -1.440
H 0.705 -1.605 -2.365
H 0.713 0.685 -2.096
C -0.068 -0.694 -0.627
H -1.446 -3.173 0.670
H -1.263 4.121 -1.792
H 0.747 4.338 -0.527
C -0.761 -2.633 1.322
H 0.798 3.229 -2.664
H 0.142 -2.772 -1.054
H -0.908 1.752 0.265
H -1.072 -2.809 2.351
H 0.250 -3.020 1.188
H 0.244 -0.404 3.116
C 0.139 0.653 -1.173
SMILES: C=C(/C=C/[SiH3])P(C)C

23
C5H13N2O2P
H -0.823 1.192 -0.012
H 3.178 1.091 -0.016
H 0.910 -2.490 -0.791
H 1.405 2.904 -0.018
O 2.865 1.654 0.708
H -0.164 -0.372 -2.453
C -2.421 -1.238 0.455
H -1.872 -0.553 1.104
H 0.878 1.023 2.114
H -3.327 -0.749 0.097
N 0.665 1.859 1.582
H 0.443 -1.517 0.613
N -0.279 0.748 -0.734
O 1.876 0.312 -1.326
H -1.764 0.286 -2.117
P -1.417 -1.819 -0.970
H 0.863 2.647 2.183
H -2.723 -2.101 1.047
C -0.888 -0.179 -1.663
C 1.515 1.906 0.421
C 0.112 -2.294 -0.078
C 1.051 0.893 -0.632
H -0.082 -3.206 0.486
SMILES: CP(C)CNC(=O)[C@@H](N)O

22
C7H12N2O
C -0.376 -0.644 0.125
H -1.086 -2.686 0.217
H -2.059 -0.116 -1.144
O 0.791 2.844 -2.303
N 2.434 2.025 1.616
C 0.844 1.594 -0.417
C 1.719 1.827 0.730
C -1.779 -0.080 -0.090
C -0.352 -2.101 -0.337
H 1.616 -0.388 -0.688
H -0.108 0.424 2.011
H -2.506 -0.666 0.472
H -1.863 0.953 0.250
N 1.543 2.198 -1.627
H -0.103 2.117 -0.288
C -0.019 -0.585 1.608
H 0.312 0.056 -1.781
H 0.629 -2.546 -0.172
H -0.588 -2.180 -1.399
C 0.646 0.109 -0.742
H -0.695 -1.226 2.174
H 1.001 -0.927 1.786
SMILES: CC(C)(C)C[C@@H](C#N)N=O

32
C13H14N4O
C -4.149 -0.107 -0.852
C -1.078 0.478 1.719
C 2.477 -0.974 -1.047
C -1.762 -0.155 -0.348
N 0.226 0.398 1.465
H 0.519 0.931 3.581
C 0.554 0.018 0.215
C 4.258 0.694 0.280
C 4.729 -0.207 -0.669
H -2.090 0.124 -3.120
C -0.410 -0.259 -0.737
H -4.807 -0.894 -1.216
C 2.901 0.758 0.570
O -2.623 1.055 3.463
H -0.123 -0.509 -1.745
C 1.997 -0.071 -0.097
H -4.449 0.842 -1.305
H 2.526 1.452 1.307
H 1.792 -1.645 -1.547
C 3.836 -1.044 -1.329
H 4.948 1.348 0.795
H -3.427 -1.032 -3.065
C -1.468 0.904 3.126
H -0.568 1.359 4.891
H -1.797 -1.567 -2.669
H -4.235 -0.025 0.225
H 4.198 -1.756 -2.057
N -2.778 -0.437 -1.198
C -2.498 -0.738 -2.584
N -0.404 1.089 3.940
N -2.083 0.227 0.898
H 5.786 -0.260 -0.889
SMILES: CN(C)c1cc(-c2ccccc2)nc(C(N)=O)n1

25
C8H16S
H 0.338 1.987 -1.876
H -1.969 -0.920 -1.747
C 1.125 -0.691 1.119
H -1.604 0.596 -2.575
C 0.738 -0.695 -2.020
H -1.547 0.853 1.256
H 1.764 -0.742 -1.654
H 0.792 1.348 1.841
C 0.347 1.494 -0.903
H 0.382 -1.717 -2.163
H 2.045 -0.385 0.624
C -0.165 0.061 -1.046
H -1.446 -0.701 2.096
H -2.265 0.623 -0.940
H 0.750 -0.203 -2.993
C -0.187 -0.695 0.288
H -0.280 2.081 -0.231
C -0.898 0.007 1.476
C -1.586 0.093 -1.608
H 1.295 -1.647 1.612
H 0.337 -1.086 3.955
H -0.568 -1.698 0.087
C 0.483 0.332 2.079
H 1.372 1.520 -0.531
S 0.746 0.185 3.853
SMILES: CC(C)(C)[C@H]1C[C@H](S)C1